Computed binding of pairs of molecules (isolated molecules, best geometry found, against the relaxed molecules far apart, ±0.4 kJ/mol)

| pair | energy gained on contact (kJ/mol) | closest contact |
| --- | --- | --- |
| fluorobenzene (Fc1ccccc1) with nitromethane (C[N+](=O)[O-]) | 20 | C···H 2.87 Å |
| ethylene (C=C) with acetic acid (CC(=O)O) | 18 | C···H 2.39 Å |
| C=C=CCCCl with fluoromethane (CF) | 11 | H···F 2.36 Å |
| CC(C)[C@@H](F)Cl with ethylene oxide (C1CO1) | 20 | H···O 2.45 Å |
| acetylene (C#C) with butane (CCCC) | 6 | H···H 2.73 Å |
| N[C@@H]1CCO1 with ammonia (N) | 25 | O···H 2.19 Å |
| O=CNC(=O)O with hydrogen fluoride (F) | 47 | O···H 1.66 Å |
| NC[C@@H]1CS1 with acetonitrile (CC#N) | 22 | H···N 2.62 Å |
| O=C(O)CC[SiH3] with furan (c1ccoc1) | 23 | H···O 1.87 Å |
| C[C@@H](Br)B(O)O with ammonia (N) | 22 | H···N 1.91 Å |
| C/N=C/C(N)=O with 2-pyridone (O=c1cccc[nH]1) | 54 | O···H 1.84 Å |
| cyanide ([C-]#N) with acetonitrile (CC#N) | 58 | N···H 2.50 Å |

19
Fc1ccccc1 and C[N+](=O)[O-], energy gained on contact 20 kJ/mol
F 0.2448 3.3710 0.1335
C 0.4611 2.0843 0.4564
C 1.4954 1.4077 -0.1655
C 1.7105 0.0747 0.1723
C 0.9011 -0.5535 1.1135
C -0.1345 0.1521 1.7183
C -0.3637 1.4859 1.3924
H 2.1080 1.9187 -0.8932
H 2.5058 -0.4756 -0.3090
H 1.0625 -1.5930 1.3585
H -0.7735 -0.3385 2.4379
H -1.1603 2.0564 1.8459
C -1.3647 -0.8233 -1.6200
N -0.8954 -2.0722 -0.9720
O 0.1309 -2.5783 -1.3982
O -1.5461 -2.4893 -0.0268
H -2.4473 -0.8248 -1.5964
H -0.9638 -0.7978 -2.6250
H -0.9706 -0.0047 -1.0227

14
C=C and CC(=O)O, energy gained on contact 18 kJ/mol
C -1.2621 -0.5190 -2.0954
C -1.5643 0.7595 -1.8690
H -1.3455 -1.2551 -1.3078
H -0.9326 -0.8575 -3.0677
H -1.4921 1.5034 -2.6496
H -1.9002 1.0850 -0.8939
C 1.5548 -0.1915 2.3065
C 0.5604 -0.1167 1.1888
O -0.6135 -0.3752 1.2774
O 1.1363 0.2824 0.0404
H 1.0607 -0.5238 3.2117
H 2.3534 -0.8793 2.0372
H 2.0028 0.7880 2.4593
H 0.4419 0.2999 -0.6378

18
C=C=CCCCl and CF, energy gained on contact 11 kJ/mol
C 1.2207 -2.2420 -0.7319
C 0.3591 -1.3004 -1.0183
C -0.5134 -0.3700 -1.3061
C -1.7616 -0.1212 -0.5057
C -1.8617 1.2987 0.0195
Cl -1.9411 2.4836 -1.3226
H 2.0619 -2.0528 -0.0787
H 1.1170 -3.2361 -1.1444
H -0.3431 0.2603 -2.1715
H -1.7871 -0.7980 0.3494
H -2.6378 -0.3288 -1.1229
H -2.7711 1.4348 0.5967
H -1.0010 1.5647 0.6238
C 2.0343 0.6622 1.5359
F 0.8065 1.0563 2.0458
H 2.3113 -0.2813 1.9992
H 1.9388 0.5423 0.4599
H 2.7683 1.4278 1.7719